Binding of pairs of molecules, computed (isolated molecules, best geometry found, against the relaxed molecules far apart, ±0.4 kJ/mol):

pair: energy gained on contact (kJ/mol), closest contact
- CN(C)CO[SiH3] with CF (fluoromethane): 13, N···H 2.56 Å